**Conformers, calculated (isolated molecules, atoms numbered as in the SMILES, hydrogens last, machine-learned potential, ±0.4 kJ/mol)**

**CP(C)C(=O)C(=O)Oc1ccccc1**

{"conformer": "1", "shape": "C1-P2-C4-O5 -127°; P2-C4-C6-O7 10°; C4-C6-O8-C9 180°; C6-O8-C9-C10 56°", "energy_above_the_lowest_kj_per_mol": 0.00}
{"conformer": "2", "shape": "C1-P2-C4-O5 125°; P2-C4-C6-O7 -5°; C4-C6-O8-C9 179°; C6-O8-C9-C10 128°", "energy_above_the_lowest_kj_per_mol": 0.09}
{"conformer": "3", "shape": "C1-P2-C4-O5 25°; P2-C4-C6-O7 -12°; C4-C6-O8-C9 179°; C6-O8-C9-C10 -123°", "energy_above_the_lowest_kj_per_mol": 0.65}
{"conformer": "4", "shape": "C1-P2-C4-O5 -22°; P2-C4-C6-O7 5°; C4-C6-O8-C9 -179°; C6-O8-C9-C10 -72°", "energy_above_the_lowest_kj_per_mol": 0.66}

**CP(C)C(=O)C(=O)S(C)(=O)=O**

{"conformer": "1", "shape": "C1-P2-C4-O5 35°; P2-C4-C6-O7 -46°; C4-C6-S8-C9 69°", "energy_above_the_lowest_kj_per_mol": 0.00}
{"conformer": "2", "shape": "C1-P2-C4-O5 -135°; P2-C4-C6-O7 40°; C4-C6-S8-C9 167°", "energy_above_the_lowest_kj_per_mol": 1.30}
{"conformer": "3", "shape": "C1-P2-C4-O5 29°; P2-C4-C6-O7 125°; C4-C6-S8-C9 -168°", "energy_above_the_lowest_kj_per_mol": 5.15}
{"conformer": "4", "shape": "C1-P2-C4-O5 16°; P2-C4-C6-O7 30°; C4-C6-S8-C9 -63°", "energy_above_the_lowest_kj_per_mol": 8.33}

**CP(C)C(=O)C(=O)[Si](C)(C)C**

{"conformer": "1", "shape": "C1-P2-C4-O5 -127°; P2-C4-C6-O7 6°; C4-C6-Si8-C9 55°", "energy_above_the_lowest_kj_per_mol": 0.00}
{"conformer": "2", "shape": "C1-P2-C4-O5 124°; P2-C4-C6-O7 -4°; C4-C6-Si8-C9 -177°", "energy_above_the_lowest_kj_per_mol": 0.06}

**CP(C)C(=O)C(=O)c1ccc([N+](=O)[O-])cc1**

{"conformer": "1", "shape": "C1-P2-C4-O5 -135°; P2-C4-C6-O7 27°; C4-C6-C8-C9 -171°; C10-C11-N12-O13 0°", "energy_above_the_lowest_kj_per_mol": 0.00}
{"conformer": "2", "shape": "C1-P2-C4-O5 -119°; P2-C4-C6-O7 -46°; C4-C6-C8-C9 -9°; C10-C11-N12-O13 -179°", "energy_above_the_lowest_kj_per_mol": 3.91}

**CS(=O)(=O)C(=O)C(=O)C(F)(F)F**

{"conformer": "1", "shape": "C1-S2-C5-O6 -1°; S2-C5-C7-O8 3°; C5-C7-C9-F10 -61°", "energy_above_the_lowest_kj_per_mol": 0.00}
{"conformer": "2", "shape": "C1-S2-C5-O6 12°; S2-C5-C7-O8 122°; C5-C7-C9-F10 77°", "energy_above_the_lowest_kj_per_mol": 9.70}
{"conformer": "3", "shape": "C1-S2-C5-O6 -4°; S2-C5-C7-O8 92°; C5-C7-C9-F10 -137°", "energy_above_the_lowest_kj_per_mol": 10.38}

**CS(=O)(=O)C(=O)C(=O)C(F)F**

{"conformer": "1", "shape": "C1-S2-C5-O6 9°; S2-C5-C7-O8 -19°; C5-C7-C9-F10 -63°", "energy_above_the_lowest_kj_per_mol": 0.00}
{"conformer": "2", "shape": "C1-S2-C5-O6 -38°; S2-C5-C7-O8 105°; C5-C7-C9-F10 -23°", "energy_above_the_lowest_kj_per_mol": 2.37}
{"conformer": "3", "shape": "C1-S2-C5-O6 38°; S2-C5-C7-O8 133°; C5-C7-C9-F10 -147°", "energy_above_the_lowest_kj_per_mol": 2.97}
{"conformer": "4", "shape": "C1-S2-C5-O6 13°; S2-C5-C7-O8 121°; C5-C7-C9-F10 -43°", "energy_above_the_lowest_kj_per_mol": 8.20}
{"conformer": "5", "shape": "C1-S2-C5-O6 34°; S2-C5-C7-O8 121°; C5-C7-C9-F10 107°", "energy_above_the_lowest_kj_per_mol": 11.90}